# Geometry (calculated, isolated molecules, Å, at the energy minimum)

22
C7H11NO3
O -0.5370 -2.8101 -0.8788
H -0.2566 -0.4090 -1.7893
C 0.6295 2.5710 -0.2278
C 0.2948 -2.1269 0.0444
C -0.0425 -0.6710 0.3029
H 1.6913 2.4415 -0.4549
H -0.1684 1.9104 -2.0589
O 0.7617 -0.2986 1.3928
H -1.4510 -3.0316 1.0308
C -1.4804 -0.5358 0.6456
H 0.6718 0.6623 1.5120
H 0.3383 3.5874 -0.4962
N -2.5973 -0.4047 0.9142
O 0.3980 2.3685 1.1701
C -0.5345 -3.2371 0.4944
H 0.8803 3.0310 1.6678
H 1.3610 -2.2795 -0.0845
H 1.3201 0.0513 -1.1540
C 0.2438 0.1243 -0.9795
H -1.2456 1.6708 -0.7002
H -0.0731 -4.1998 0.6666
C -0.2043 1.5856 -1.0176

Structure: N#C[C@](O)(CCCO)[C@H]1CO1

19
C5H8N2O4
O -1.7890 -1.0843 -1.2187
H 0.8915 -1.4251 0.1512
O -2.7729 0.2646 0.1715
O 0.0506 -1.7304 0.5389
H 1.6561 0.8585 -2.2276
N -1.8033 -1.0456 3.2186
N -1.8833 -0.4973 -0.1623
C 1.1538 0.2935 -1.4432
H -0.4970 1.5776 -1.0525
O 2.1195 -0.4149 -0.6503
H 0.9209 0.5445 1.4567
C 0.0277 0.6948 0.8512
H 1.0092 2.1314 -0.3509
H 0.4705 -0.4190 -1.9059
C 0.4008 1.2451 -0.5288
C -1.3566 -0.8753 2.1671
H 2.7089 -0.8949 -1.2354
H -0.5982 1.4248 1.3599
C -0.7092 -0.6478 0.8604

Structure: N#C[C@](O)(CCCO)[N+](=O)[O-]

23
C10H9Cl2NO
H -1.5873 0.9782 -1.0885
C 1.0006 0.0620 2.7049
H -1.6544 -2.0323 2.9542
N 2.6194 -0.1605 -1.8773
C -0.5282 1.0764 -1.3278
Cl -1.1292 0.5458 -3.9743
H 1.8224 0.7971 0.8755
C 1.0463 0.1900 1.3238
C 1.5399 -0.2422 -1.4706
H -0.1043 1.8308 -0.6615
H 1.7188 0.5675 3.3327
H -1.5582 -1.7974 0.4829
Cl -0.0373 -0.9132 4.9965
C -0.9052 -1.4086 2.4899
H 0.7156 1.6270 -3.0148
O -0.5438 -1.3633 -1.5701
C -0.3352 1.5835 -2.7421
C 0.1340 -0.2757 -0.9887
C -0.8522 -1.2716 1.1069
H -0.7243 -1.1497 -2.4930
C 0.0205 -0.7391 3.2765
C 0.1215 -0.4718 0.5190
H -0.7794 2.5671 -2.8542

Structure: N#C[C@](O)(CCCl)c1ccc(Cl)cc1

25
C10H9ClN2O3
C 0.5742 -1.4046 -0.5969
C -1.3565 -2.5833 0.1630
H -2.6340 -1.5921 1.5623
O 2.3228 0.6140 -0.3089
C -0.2129 -2.5498 -0.6159
O -3.1930 -3.7962 0.8457
H 2.7895 1.4288 -0.5300
H 0.3995 1.6154 -1.7590
C 0.8556 3.4111 -0.6472
N 1.1901 2.0009 2.5830
Cl 2.5419 3.5824 -1.2378
H 0.2560 4.0699 -1.2667
C 0.3385 1.9899 -0.7369
H -0.7159 2.0197 -0.4540
H 0.8538 3.7758 0.3763
H 0.0502 -3.4058 -1.2167
C 0.2091 -0.3205 0.1949
C -1.7404 -1.5186 0.9635
C -0.9454 -0.3830 0.9748
H -1.2192 0.4493 1.6097
N -2.1908 -3.7927 0.1468
H 1.4772 -1.3555 -1.1843
O -1.8314 -4.7175 -0.5657
C 1.0425 0.9522 0.1631
C 1.1387 1.5102 1.5370

Structure: N#C[C@](O)(CCCl)c1ccc([N+](=O)[O-])cc1

23
C10H10ClNO
O 0.7135 0.9805 -1.7747
H 1.5241 -1.2835 -1.0465
H -1.4586 1.0402 -3.1192
C 0.8613 -0.7229 2.7151
C -1.3981 0.1262 -1.1613
H -2.3801 1.9181 -1.8846
H -1.1090 -0.8497 -1.5502
Cl -3.5787 0.1027 -2.7566
N -0.7366 3.1664 0.3525
C 0.5317 -0.0703 0.4175
C 0.2951 0.1310 1.7747
C -0.1220 0.7999 -0.6449
H -2.0725 -0.0326 -0.3204
H 2.5389 -2.7925 0.6256
C 1.6685 -1.7772 2.3055
H 0.6788 -0.5556 3.7667
H -0.3189 0.9592 2.1019
C 1.3391 -1.1305 0.0073
H 2.1136 -2.4353 3.0377
H 1.5539 1.3413 -1.4773
C -2.0866 0.9350 -2.2417
C -0.4652 2.1276 -0.0773
C 1.9078 -1.9778 0.9502

Structure: N#C[C@](O)(CCCl)c1ccccc1

25
C10H11FN2O
H 1.8571 1.5453 -0.3812
N -2.4329 1.1591 -2.1656
C 1.9273 0.7006 0.2863
H -1.2116 1.9229 -0.9805
C 2.0759 -1.4604 2.0426
H -1.9938 1.1758 -3.0771
C -1.6117 0.4153 1.1811
F 4.4087 -1.2111 2.0785
H 2.1577 -2.2879 2.7311
C 0.8457 -1.0247 1.5683
H -0.0560 -1.5202 1.9040
H -0.9667 -1.5007 -0.6375
N -2.4533 0.3366 1.9709
H -0.2277 -0.3942 -1.7911
H -3.3916 1.4499 -2.2952
C -0.9941 -0.4788 -1.0173
C -2.3750 -0.1941 -1.5913
H 4.0809 0.7700 0.4613
O -0.4690 1.8017 -0.3566
C -0.5752 0.4821 0.1134
C 3.1667 0.2762 0.7547
C 3.2153 -0.7983 1.6217
H -3.1135 -0.2452 -0.7912
H -2.6273 -0.9717 -2.3163
C 0.7642 0.0518 0.6871

Structure: N#C[C@](O)(CCN)c1ccc(F)cc1